Calculated geometry of NS(=O)(=O)[C@@H]1CC[C@H](NS(=O)(=O)[C@H]2CCC[C@H](C(F)F)CC2)CC1, C14H26F2N2O4S2 (isolated molecules, Å, at the energy minimum)

50
C14H26F2N2O4S2
H -0.64 3.78 -2.66
S 1.61 1.12 -0.24
C -1.61 3.18 1.31
H 3.60 -5.87 -1.27
H 3.42 -3.52 0.43
C -3.74 4.31 0.70
C 2.29 -1.89 1.27
H -1.13 1.10 0.99
H -2.13 2.88 -2.75
C -0.20 -2.14 1.06
H 2.59 -2.56 -0.77
C 2.49 -2.99 0.23
C 0.96 -1.15 1.06
C -0.60 2.06 1.04
C -0.02 -3.24 0.02
N 2.88 -5.98 -0.57
C -1.96 4.15 -1.02
H -1.07 4.11 1.51
C 1.32 -3.96 0.24
H -1.13 -1.61 0.88
H -1.20 4.83 -0.64
O 0.42 -6.14 -0.86
H 1.29 -4.51 1.18
H 0.83 -0.44 1.87
H -0.84 -3.95 0.07
S 1.49 -5.21 -1.01
H -2.69 4.78 -1.52
F -3.27 5.48 1.19
H 0.67 3.20 -0.31
C -1.35 3.21 -2.06
O 1.73 -4.56 -2.26
H 2.28 -2.33 2.27
O 2.32 1.37 0.98
O 2.26 1.23 -1.51
H -4.48 4.54 -0.07
C -0.66 1.96 -1.51
H -0.03 1.55 -2.30
H 2.70 -6.95 -0.35
C 0.19 2.21 -0.26
H -1.40 1.20 -1.26
N 0.94 -0.37 -0.18
H 3.11 -1.18 1.23
H 0.09 2.02 1.88
H -3.07 2.52 -0.14
H -0.03 -2.82 -0.99
F -4.40 3.68 1.71
C -2.61 3.45 0.18
H -0.27 -2.59 2.05
H 1.17 -0.88 -1.03
H -2.15 2.92 2.22

Rotational constants (GHz): 0.429, 0.078, 0.074